**Geometry (computed, gas phase, Å, at the energy minimum)**

C#C[C@]1(NC)C[C@@H]2[C@H]3CCCC[C@H]3CN[C@]21CN, C15H25N3:

43
C15H25N3
C -2.7264 -2.0983 0.2165
C 1.2066 2.9697 0.8698
H 0.4971 -1.8231 1.4449
C -1.5941 -2.1906 1.2328
H 1.4631 -1.7685 -2.3027
C -1.0686 3.6489 -0.6817
C -1.0549 -2.1110 -1.6605
H -0.1013 1.1283 2.3633
H 1.9476 0.6790 1.9872
C 0.9892 0.5056 0.0417
H 0.0991 2.2521 -1.6454
H -1.4189 -3.2463 1.4637
H 4.2067 0.4524 0.8684
H 3.4089 1.8328 0.5460
H -3.1227 -2.7019 -1.8233
H -1.5845 1.5376 1.4616
N 1.2787 0.0542 -1.3028
H -0.3534 4.4703 -0.5700
H 2.2388 -1.7644 -0.7273
H -1.7260 3.6584 0.1879
H 2.2093 0.3769 -1.5532
H -1.0006 0.0938 -0.3431
H 2.4842 4.6545 1.6963
H -1.8791 -1.7061 2.1699
H -2.9827 -1.0510 0.0340
H -1.6798 3.8303 -1.5632
C -0.5665 1.1623 1.3809
C -0.3387 -0.0843 0.5012
H -2.1237 -3.8203 -0.9102
C 0.1144 -2.1316 -0.6693
H -1.2703 -1.0836 -1.9611
N 3.3905 0.8302 0.4089
H 0.4034 -3.1802 -0.5345
H -0.7419 -2.6339 -2.5672
C 1.8876 3.8663 1.3078
H 2.3290 -0.7976 1.1246
C 1.3481 -1.4279 -1.2724
N -0.4539 2.3384 -0.8030
C -0.2910 -1.5745 0.7274
C 2.1716 0.2720 0.9977
C -2.3134 -2.7574 -1.0936
C 0.3402 1.9148 0.3347
H -3.6218 -2.5761 0.6173

Rotational constants (GHz): 0.711, 0.324, 0.281

C#C[C@]1(NC)CCCC[C@@H]1Cl, C9H14ClN:

25
C9H14ClN
Cl -1.4482 2.5765 -0.0346
H -1.6584 -1.5352 2.5541
H 2.6790 1.6239 -2.3172
C 0.9005 -0.7645 0.3557
H 1.4729 -1.3306 -0.3782
H 1.5408 0.3279 -2.7267
C -0.0908 -1.6743 1.0688
H 0.0965 1.5899 1.4069
N 1.2323 1.3374 -0.8600
H -0.7513 -2.1366 0.3320
H 2.7895 0.0785 -1.4928
H 0.4501 -2.4806 1.5649
H -2.1708 0.8839 2.1263
C 2.0931 0.8036 -1.9091
C -0.6119 1.1646 0.6975
H -0.2679 -0.5114 2.8681
H 0.7522 2.1562 -1.2126
H 1.6091 -0.3352 1.0687
H -2.3463 -0.0801 0.6652
C -0.9210 -0.8899 2.0765
C -1.3365 -0.5219 -2.3357
C -1.6253 0.2826 1.4000
C -0.6609 -0.0989 -1.4303
C 0.2156 0.4159 -0.3573
H -1.9423 -0.8818 -3.1302

Rotational constants (GHz): 1.030, 0.975, 0.707